Computed bonds broken and formed (isolated molecules, 298.15 K, bond dissociation enthalpies in kJ/mol, ±2 kJ/mol)

OCCc1ccoc1 + F → Fc1ccoc1 + CCO
Broken: C-C in OCCc1ccoc1 463, F-H in F 570
Formed: C-F in Fc1ccoc1 532, C-H in CCO 426
ΔH = 1033 - 958 = 75 kJ/mol